## Calculated enthalpies of homolysis of COCC1CC1CN (gas phase, 298.15 K, from a machine-learned potential, ±1.9 kJ/mol)

| bond | radicals formed | enthalpy of homolysis (kJ/mol) |
| --- | --- | --- |
| C-H | COCC1[CH]C1CN + [H] | 455 |
| C-H | COCC1C[C]1CN + [H] | 447 |
| C-H | COC[C]1CC1CN + [H] | 444 |
| N-H | COCC1CC1C[NH] + [H] | 420 |
| C-C | [CH2]OC + NCC1[CH]C1 | 402 |
| C-H | [CH2]OCC1CC1CN + [H] | 402 |
| C-H | CO[CH]C1CC1CN + [H] | 394 |
| C-C | COCC1[CH]C1 + [CH2]N | 386 |
| C-H | COCC1CC1[CH]N + [H] | 376 |
| C-O | [CH3] + NCC1CC1C[O] | 352 |
| C-N | [CH2]C1CC1COC + [NH2] | 350 |
| C-O | C[O] + [CH2]C1CC1CN | 348 |